Computed conformers (gas phase, atoms numbered as in the SMILES, hydrogens last, machine-learned potential, ±0.1 kcal/mol):

C#C/C(=N\O)[C@H](C)c1nnoc1C(=O)O

| conformer | shape | energy above the lowest (kcal/mol) |
| --- | --- | --- |
| 1 | C3-N4-O5-H17 180°; C2-C3-C6-C7 -61°; C3-C6-C8-N9 92°; O11-C12-C13-O14 180°; C12-C13-O15-H22 -180° | 0.00 |
| 2 | C3-N4-O5-H17 -179°; C2-C3-C6-C7 -179°; C3-C6-C8-N9 67°; O11-C12-C13-O14 177°; C12-C13-O15-H22 180° | 0.02 |
| 3 | C3-N4-O5-H17 180°; C2-C3-C6-C7 62°; C3-C6-C8-N9 83°; O11-C12-C13-O14 175°; C12-C13-O15-H22 180° | 0.37 |
| 4 | C3-N4-O5-H17 180°; C2-C3-C6-C7 -58°; C3-C6-C8-N9 -116°; O11-C12-C13-O14 -171°; C12-C13-O15-H22 -179° | 0.94 |
| 5 | C3-N4-O5-H17 -179°; C2-C3-C6-C7 171°; C3-C6-C8-N9 -125°; O11-C12-C13-O14 -174°; C12-C13-O15-H22 180° | 1.05 |

C#C/C(=N/O)c1[nH]c(S(=O)(=O)NCCC2CCCC2)cc1C

| conformer | shape | energy above the lowest (kcal/mol) |
| --- | --- | --- |
| 1 | C3-N4-O5-H24 -178°; C2-C3-C6-N7 -175°; N7-C8-S9-O10 48°; C8-S9-N12-C13 -77°; S9-N12-C13-C14 152°; hydrogen bond N7-H···O5 1.96 Å | 0.00 |
| 2 | C3-N4-O5-H24 178°; C2-C3-C6-N7 178°; N7-C8-S9-O10 -167°; C8-S9-N12-C13 54°; S9-N12-C13-C14 -98°; hydrogen bond N7-H···O5 1.97 Å | 0.95 |
| 3 | C3-N4-O5-H24 179°; C2-C3-C6-N7 179°; N7-C8-S9-O10 -154°; C8-S9-N12-C13 -65°; S9-N12-C13-C14 89°; hydrogen bond N7-H···O5 1.97 Å | 1.24 |
| 4 | C3-N4-O5-H24 178°; C2-C3-C6-N7 178°; N7-C8-S9-O10 -21°; C8-S9-N12-C13 63°; S9-N12-C13-C14 164°; hydrogen bond N7-H···O5 1.97 Å | 1.27 |

C#C/C(=N\O)c1[nH]c(S(=O)(=O)NCCC2CCCC2)cc1C

| conformer | shape | energy above the lowest (kcal/mol) |
| --- | --- | --- |
| 1 | C3-N4-O5-H24 -179°; C2-C3-C6-N7 -179°; N7-C8-S9-O10 -154°; C8-S9-N12-C13 63°; S9-N12-C13-C14 162° | 0.00 |
| 2 | C3-N4-O5-H24 180°; C2-C3-C6-N7 0°; N7-C8-S9-O10 -19°; C8-S9-N12-C13 63°; S9-N12-C13-C14 160° | 0.08 |
| 3 | C3-N4-O5-H24 -180°; C2-C3-C6-N7 0°; N7-C8-S9-O10 12°; C8-S9-N12-C13 55°; S9-N12-C13-C14 175° | 0.34 |
| 4 | C3-N4-O5-H24 179°; C2-C3-C6-N7 -177°; N7-C8-S9-O10 152°; C8-S9-N12-C13 58°; S9-N12-C13-C14 175° | 0.38 |
| 5 | C3-N4-O5-H24 179°; C2-C3-C6-N7 178°; N7-C8-S9-O10 159°; C8-S9-N12-C13 -64°; S9-N12-C13-C14 -91° | 1.21 |